Computed reaction energies (gas phase, 298.15 K, ±3 kJ/mol)

reaction: type, reaction enthalpy (kJ/mol)
- Nc1cccnc1C=O + C#N → N#CC(O)c1ncccc1N: addition of hydrogen cyanide to the carbonyl group, -41